## Reaction enthalpies from bond strengths (computed, isolated molecules, 298.15 K, bond dissociation enthalpies in kJ/mol, machine-learned potential, ±2 kJ/mol)

CC(=O)OCNC(=O)OCN + C -> CNC(=O)OCN + COC(C)=O: ΔH 42.7 kJ/mol
  broken: N-C in CC(=O)OCNC(=O)OCN 413.9, C-H in C 438.0
  formed: N-C in CNC(=O)OCN 393.5, C-H in COC(C)=O 415.7

CCc1cc(C)[nH]n1 + N -> Cc1cc(N)n[nH]1 + CC: ΔH 21.5 kJ/mol
  broken: C-C in CCc1cc(C)[nH]n1 450.7, N-H in N 448.6
  formed: C-N in Cc1cc(N)n[nH]1 455.0, C-H in CC 422.8

C#CC1=CC1c1ccc([N+](=O)[O-])cc1 + ClCl -> C#CC1=CC1c1ccc([N+](=O)[O-])c(Cl)c1 + Cl: ΔH -93.4 kJ/mol
  broken: C-H in C#CC1=CC1c1ccc([N+](=O)[O-])cc1 482.2, Cl-Cl in ClCl 242.0
  formed: C-Cl in C#CC1=CC1c1ccc([N+](=O)[O-])c(Cl)c1 386.5, H-Cl in Cl 431.1

CS(=O)(=O)CCCCCS + O -> CS(=O)(=O)O + CCCCCS: ΔH -4.7 kJ/mol
  broken: S-C in CS(=O)(=O)CCCCCS 301.7, O-H in O 496.4
  formed: S-O in CS(=O)(=O)O 378.3, C-H in CCCCCS 424.5

O=Cc1nc2ccc(-c3ccccc3)cc2[nH]1 + Cl -> O=CCl + c1ccc(-c2ccc3nc[nH]c3c2)cc1: ΔH 34.7 kJ/mol
  broken: C-C in O=Cc1nc2ccc(-c3ccccc3)cc2[nH]1 435.0, Cl-H in Cl 431.1
  formed: C-Cl in O=CCl 347.1, C-H in c1ccc(-c2ccc3nc[nH]c3c2)cc1 484.3